Computed reaction energies (isolated molecules, 298.15 K, from a machine-learned potential, ±3 kJ/mol)

reaction,reaction enthalpy (kJ/mol),Gibbs energy of reaction (kJ/mol)
CC(=O)C(C)(C)CC=O + hydrogen ([H][H]) = CC(O)C(C)(C)CC=O,-55.3,-16.0
CC(=O)C(C)(C)CC=O + hydroxylamine (NO) = CC(=NO)C(C)(C)CC=O + water (O),-36.5,-32.7
CC(=O)C(C)(C)CC=O + methylamine (CN) = CN=CCC(C)(C)C(C)=O + water (O),-20.8,-14.8
CC(=O)C(C)(C)CC=O + methane (C) = CC(=O)C(C)C + propanal (CCC=O),20.3,5.6
CC(=O)C(C)(C)CC=O + methane (C) = acetone (CC(C)=O) + CC(C)CC=O,17.6,3.5
CC(=O)C(C)(C)CC=O + water (O) = CC(=O)C(C)(C)CC(O)O,-29.7,19.4
CC(=O)C(C)(C)CC=O + hydroxylamine (NO) = CC(=O)C(C)(C)CC=NO + water (O),-50.7,-45.1
CC(=O)C(C)(C)CC=O + methanol (CO) = COC(O)CC(C)(C)C(C)=O,-45.8,10.7
NCCC#CCC1CC1 + hydrogen ([H][H]) = NCCC=CCC1CC1,-159.1,-122.3
NCCC#CCC1CC1 + methane (C) = C#CCCN + ethylcyclopropane (CCC1CC1),27.9,19.6
NCCC#CCC1CC1 + hydrogen ([H][H]) = CC(C)CC#CCCN,-159.4,-127.1
NCCC#CCC1CC1 + chlorine (ClCl) = NCCC#CCC1CC1Cl + hydrogen chloride (Cl),-116.2,-113.0
NCCC#CCC1CC1 + methane (C) = CCC#CCC1CC1 + methylamine (CN),24.3,13.8
NCCC#CCC1CC1 + hydrogen ([H][H]) = CCCCC#CCCN,-150.7,-119.4
NCCC#CCC1CC1 + chlorine (ClCl) = NCCC#CC(Cl)C1CC1 + hydrogen chloride (Cl),-117.1,-115.2